**Calculated tautomeric equilibria (isolated molecules, 298.15 K, from a machine-learned potential, ±2 kJ/mol)**

tautomer A: tautomer B | ΔH (A to B) (kJ/mol) | ΔG (A to B) (kJ/mol) | B at equilibrium (%)
- Cc1cccc(NC(O)=CBr)c1: Cc1cccc(NC(=O)CBr)c1 | -96 | -96 | >99
- Cc1cccc(N=C(O)CBr)c1: Cc1cccc(NC(=O)CBr)c1 | -51 | -53 | >99